Computed enthalpies of isomers (isolated molecules, 298.15 K)

**C15H12ClF (±1.1 kJ/mol)**

| isomer | relative enthalpy (kJ/mol) |
| --- | --- |
| Fc1ccc([C@@H]2C[C@@H]2c2ccc(Cl)cc2)cc1 | 0 |
| Fc1ccc([C@@H]2C[C@H]2c2ccc(Cl)cc2)cc1 | 0 |

**C9H16O2 (±0.9 kJ/mol)**

| isomer | relative enthalpy (kJ/mol) |
| --- | --- |
| CC[C@@H](O)/C=C/C(=O)C(C)C | 1 |
| CC[C@@H](O)/C=C\C(=O)C(C)C | 0 |

**C14H16ClF3 (±1.2 kJ/mol)**

| isomer | relative enthalpy (kJ/mol) |
| --- | --- |
| FC(F)(F)c1ccc([C@H]2CC[C@@H](CCl)CC2)cc1 | 16 |
| FC(F)(F)c1ccc([C@H]2CC[C@H](CCl)CC2)cc1 | 0 |

**C10H10BrN (±0.9 kJ/mol)**

| isomer | relative enthalpy (kJ/mol) |
| --- | --- |
| C=C(/C=C\Br)c1ccc(N)cc1 | 7 |
| C=C(/C=C/Br)c1ccc(N)cc1 | 0 |

**C11H16O4 (±1 kJ/mol)**

| isomer | relative enthalpy (kJ/mol) |
| --- | --- |
| C=C[C@@H](CC(=O)O)C[C@H](C=C)C(=O)OC | 3 |
| C=C[C@@H](CC(=O)O)C[C@@H](C=C)C(=O)OC | 0 |

**C6H13NO2 (±0.8 kJ/mol)**

| isomer | relative enthalpy (kJ/mol) |
| --- | --- |
| COCC/N=C(/C)OC | 21 |
| COCC/N=C(\C)OC | 0 |

**C5H7ClO3 (±1.7 kJ/mol)**

| isomer | relative enthalpy (kJ/mol) |
| --- | --- |
| O=C(CCl)OC[C@@H]1CO1 | 179 |
| COCC(=O)/C=C(\O)Cl | 135 |
| C=C[C@@H](O)C(=O)OCCl | 121 |
| O=C(Cl)/C=C/[C@@H](O)CO | 115 |
| O=C(CCl)C(=O)CCO | 115 |
| COC(=O)C[C@@H](Cl)C=O | 67 |
| CC(=O)COC(=O)CCl | 56 |
| O=C(O)CCC(=O)CCl | 0 |

**C8H15NO3 (±0.9 kJ/mol)**

| isomer | relative enthalpy (kJ/mol) |
| --- | --- |
| COCC(=O)O/N=C\C(C)(C)C | 11 |
| COCC(=O)O/N=C/C(C)(C)C | 0 |